Computed bonds broken and formed (gas phase, 298.15 K, bond dissociation enthalpies in kJ/mol, machine-learned potential, ±1.8 kJ/mol)

N#CC(O)CN + [H][H] -> CC(O)C#N + N: ΔH -67.1 kJ/mol
  broken: C-N in N#CC(O)CN 380.0, H-H in [H][H] 435.4
  formed: C-H in CC(O)C#N 433.9, N-H in N 448.6